## Calculated conformers (isolated molecules, atoms numbered as in the SMILES, hydrogens last, machine-learned potential, ±0.1 kcal/mol)

### Nc1nnoc1Sc1nnn[nH]1

conformer: shape, ΔE (kcal/mol)
- 1: H13-N1-C2-N3 -12°; O5-C6-S7-C8 117°; C6-S7-C8-N9 57°; hydrogen bond N1-H···N9 2.24 Å, 0.00
- 2: H13-N1-C2-N3 -131°; O5-C6-S7-C8 -116°; C6-S7-C8-N9 146°, 0.73
- 3: H13-N1-C2-N3 -178°; O5-C6-S7-C8 -122°; C6-S7-C8-N9 -81°, 1.67

### Nc1nnsc1NC(=O)N[C@H]1CC[C@@H]2CC[C@H]21

- 1: H18-N1-C2-N3 -39°; S5-C6-N7-C8 5°; C6-N7-C8-O9 -6°; N7-C8-N10-C11 14°; C8-N10-C11-C12 170°, 0.00
- 2: H18-N1-C2-N3 54°; S5-C6-N7-C8 -2°; C6-N7-C8-O9 1°; N7-C8-N10-C11 -173°; C8-N10-C11-C12 171°, 0.95
- 3: H18-N1-C2-N3 -59°; S5-C6-N7-C8 0°; C6-N7-C8-O9 0°; N7-C8-N10-C11 180°; C8-N10-C11-C12 73°, 1.37
- 4: H18-N1-C2-N3 -65°; S5-C6-N7-C8 -3°; C6-N7-C8-O9 3°; N7-C8-N10-C11 -12°; C8-N10-C11-C12 77°, 1.49

### Nc1nnsc1NC(=O)N[C@H]1CC[C@@H]2CC[C@@H]21

- 1: H18-N1-C2-N3 60°; S5-C6-N7-C8 4°; C6-N7-C8-O9 -2°; N7-C8-N10-C11 173°; C8-N10-C11-C12 174°, 0.00
- 2: H18-N1-C2-N3 64°; S5-C6-N7-C8 1°; C6-N7-C8-O9 -2°; N7-C8-N10-C11 171°; C8-N10-C11-C12 172°, 0.01
- 3: H18-N1-C2-N3 54°; S5-C6-N7-C8 -2°; C6-N7-C8-O9 2°; N7-C8-N10-C11 -174°; C8-N10-C11-C12 74°, 0.02
- 4: H18-N1-C2-N3 -64°; S5-C6-N7-C8 -3°; C6-N7-C8-O9 1°; N7-C8-N10-C11 -172°; C8-N10-C11-C12 75°, 2.26
- 5: H18-N1-C2-N3 -56°; S5-C6-N7-C8 4°; C6-N7-C8-O9 -2°; N7-C8-N10-C11 173°; C8-N10-C11-C12 174°, 2.34

### Nc1nnsc1S[C@](N)(F)Cl

- 1: H12-N1-C2-N3 -156°; S5-C6-S7-C8 83°; C6-S7-C8-N9 -64°; S7-C8-N9-H14 -59°, 0.00
- 2: H12-N1-C2-N3 13°; S5-C6-S7-C8 -113°; C6-S7-C8-N9 -77°; S7-C8-N9-H14 -60°; hydrogen bond N1-H···N9 2.20 Å, 0.24
- 3: H12-N1-C2-N3 -165°; S5-C6-S7-C8 -87°; C6-S7-C8-N9 173°; S7-C8-N9-H14 -67°, 0.35
- 4: H12-N1-C2-N3 165°; S5-C6-S7-C8 85°; C6-S7-C8-N9 -64°; S7-C8-N9-H14 -60°, 0.41
- 5: H12-N1-C2-N3 -152°; S5-C6-S7-C8 -87°; C6-S7-C8-N9 -48°; S7-C8-N9-H14 176°, 0.52

### Nc1noc(S(=O)(=O)CC(F)F)n1

- 1: H14-N1-C2-N3 155°; O4-C5-S6-O7 -118°; C5-S6-C9-C10 -75°; S6-C9-C10-F11 -177°, 0.00
- 2: H14-N1-C2-N3 18°; O4-C5-S6-O7 -66°; C5-S6-C9-C10 -75°; S6-C9-C10-F11 -80°, 1.36
- 3: H14-N1-C2-N3 -19°; O4-C5-S6-O7 88°; C5-S6-C9-C10 -158°; S6-C9-C10-F11 -67°, 1.72
- 4: H14-N1-C2-N3 19°; O4-C5-S6-O7 -72°; C5-S6-C9-C10 -164°; S6-C9-C10-F11 -69°, 1.87
- 5: H14-N1-C2-N3 -18°; O4-C5-S6-O7 -20°; C5-S6-C9-C10 74°; S6-C9-C10-F11 70°, 2.74

### Nc1nocc1OC(=O)Nc1nnc2c(NO)c(F)nnc2n1

- 1: H24-N1-C2-N3 -22°; C5-C6-O7-C8 5°; C6-O7-C8-O9 -7°; O7-C8-N10-C11 -10°; C8-N10-C11-N12 -179°; hydrogen bond O17-H···N13 1.80 Å, 0.00
- 2: H24-N1-C2-N3 -21°; C5-C6-O7-C8 7°; C6-O7-C8-O9 -8°; O7-C8-N10-C11 -12°; C8-N10-C11-N12 -179°, 1.62
- 3: H24-N1-C2-N3 -7°; C5-C6-O7-C8 134°; C6-O7-C8-O9 2°; O7-C8-N10-C11 -176°; C8-N10-C11-N12 -173°; hydrogen bond N1-H···O9 2.15 Å; hydrogen bond O17-H···N13 1.79 Å, 1.97
- 4: H24-N1-C2-N3 -8°; C5-C6-O7-C8 136°; C6-O7-C8-O9 5°; O7-C8-N10-C11 11°; C8-N10-C11-N12 -172°; hydrogen bond N1-H···O9 2.12 Å; hydrogen bond O17-H···N13 1.79 Å, 2.17